**Molecules in contact, calculated (gas phase, best geometry found, against the relaxed molecules far apart, machine-learned potential, ±0.1 kcal/mol)**

pair                       energy gained on contact (kcal/mol)  closest contact
FC/C=C/C[SiH3] with CCO    5.6                                  F···H 2.03 Å
NCC[C@@H]1CO1 with CN(C)C  4.8                                  H···N 2.26 Å
CN with C1CCCC1            2.2                                  H···H 2.35 Å
[SH-] with c1ccsc1         9.1                                  S···H 2.46 Å
c1cscn1 with CNC(C)=O      5.9                                  H···O 2.24 Å
CC(O)(O)CO with CSC        6.7                                  H···S 2.32 Å
CN(C)C with FC(F)F         5.0                                  N···H 2.27 Å
CSSCF with CBr             3.4                                  S···H 2.96 Å
N=C/C=C/CN with S          3.6                                  N···H 2.16 Å
N#C/C=C/F with COC         6.2                                  H···O 2.18 Å
OC/C=C/C[SiH3] with CF     4.0                                  H···F 2.03 Å
C[C@@H](N)[SiH3] with CCl  3.9                                  H···H 2.46 Å

24
FC/C=C/C[SiH3] and CCO, energy gained on contact 5.6 kcal/mol
F -0.368 0.047 -2.674
C 1.010 0.204 -2.405
C 1.197 1.179 -1.302
C 1.462 0.781 -0.056
C 1.563 1.668 1.135
Si 0.087 1.507 2.302
H 1.459 0.529 -3.341
H 1.389 -0.779 -2.133
H 1.053 2.229 -1.528
H 1.571 -0.284 0.127
H 1.648 2.714 0.833
H 2.455 1.421 1.717
H -0.142 0.090 2.640
H -1.119 2.108 1.714
H 0.430 2.233 3.545
C -1.012 -2.502 -0.090
C -2.099 -1.476 0.162
O -1.628 -0.147 0.021
H -1.393 -3.513 0.060
H -0.177 -2.342 0.590
H -0.646 -2.428 -1.114
H -2.462 -1.553 1.186
H -2.949 -1.655 -0.502
H -1.330 -0.030 -0.887

22
CN and C1CCCC1, energy gained on contact 2.2 kcal/mol
C -2.336 -0.244 1.352
N -1.663 -1.536 1.460
H -1.588 0.546 1.322
H -2.980 -0.134 0.475
H -2.943 -0.084 2.241
H -1.106 -1.711 0.635
H -2.344 -2.281 1.508
C 0.434 1.461 -0.981
C 1.645 1.318 -0.045
C 1.587 -0.136 0.420
C 1.198 -0.873 -0.860
C 0.138 0.034 -1.507
H 0.629 2.164 -1.790
H -0.424 1.844 -0.430
H 1.631 2.035 0.774
H 2.570 1.476 -0.604
H 2.525 -0.488 0.848
H 0.808 -0.263 1.176
H 0.844 -1.889 -0.686
H 2.072 -0.944 -1.511
H -0.864 -0.274 -1.205
H 0.169 -0.020 -2.593